## Conformers (calculated, isolated molecules, atoms numbered as in the SMILES, hydrogens last, from a machine-learned potential, ±0.004 eV)

### N#Cc1ccc(/C=C\C(=O)OC[SiH3])cc1

conformer,shape,ΔE (eV)
1,C5-C6-C7-C8 -148°; C7-C8-C9-O10 -1°; C8-C9-O11-C12 -179°; C9-O11-C12-Si13 -179°,0.000
2,C5-C6-C7-C8 -36°; C7-C8-C9-O10 0°; C8-C9-O11-C12 -180°; C9-O11-C12-Si13 87°,0.010
3,C5-C6-C7-C8 -146°; C7-C8-C9-O10 12°; C8-C9-O11-C12 180°; C9-O11-C12-Si13 -85°,0.010
4,C5-C6-C7-C8 -146°; C7-C8-C9-O10 -1°; C8-C9-O11-C12 -178°; C9-O11-C12-Si13 87°,0.011
5,C5-C6-C7-C8 132°; C7-C8-C9-O10 164°; C8-C9-O11-C12 -179°; C9-O11-C12-Si13 -169°,0.020

### CC(C)[C@@]12CSCC[C@@H]1[C@H](NC(=O)c1ccc(C#N)cc1N)C2

conformer,shape,ΔE (eV)
1,C1-C2-C4-C5 65°; C9-C10-N11-C12 76°; C10-N11-C12-O13 -1°; N11-C12-C14-C15 28°; C20-C21-N22-H43 160°; hydrogen bond N22-H···O13 1.95 Å,0.000
2,C1-C2-C4-C5 65°; C9-C10-N11-C12 71°; C10-N11-C12-O13 2°; N11-C12-C14-C15 -27°; C20-C21-N22-H43 -19°; hydrogen bond N22-H···O13 1.93 Å,0.001
3,C1-C2-C4-C5 62°; C9-C10-N11-C12 73°; C10-N11-C12-O13 0°; N11-C12-C14-C15 27°; C20-C21-N22-H43 160°; hydrogen bond N22-H···O13 1.94 Å,0.028
4,C1-C2-C4-C5 179°; C9-C10-N11-C12 78°; C10-N11-C12-O13 1°; N11-C12-C14-C15 29°; C20-C21-N22-H43 160°; hydrogen bond N22-H···O13 1.94 Å,0.032
5,C1-C2-C4-C5 167°; C9-C10-N11-C12 74°; C10-N11-C12-O13 1°; N11-C12-C14-C15 27°; C20-C21-N22-H43 161°; hydrogen bond N22-H···O13 1.93 Å,0.055

### CCO[C@@H](c1nnco1)c1nnc(S(=O)(=O)Nc2ccnnn2)o1

conformer,shape,ΔE (eV)
1,C1-C2-O3-C4 -75°; C2-O3-C4-C5 169°; O3-C4-C5-N6 118°; O3-C4-C10-N11 122°; N12-C13-S14-O15 -180°,0.000
2,C1-C2-O3-C4 180°; C2-O3-C4-C5 171°; O3-C4-C5-N6 -118°; O3-C4-C10-N11 125°; N12-C13-S14-O15 4°,0.002
3,C1-C2-O3-C4 177°; C2-O3-C4-C5 74°; O3-C4-C5-N6 5°; O3-C4-C10-N11 -110°; N12-C13-S14-O15 23°,0.102
4,C1-C2-O3-C4 -74°; C2-O3-C4-C5 173°; O3-C4-C5-N6 -16°; O3-C4-C10-N11 120°; N12-C13-S14-O15 3°,0.160
5,C1-C2-O3-C4 70°; C2-O3-C4-C5 144°; O3-C4-C5-N6 115°; O3-C4-C10-N11 121°; N12-C13-S14-O15 -44°,0.226